Calculated deprotonation enthalpies (isolated molecules, 298.15 K, from a machine-learned potential, ±0.019 eV)

CSC(=O)CCF:

ion formed      atom  deprotonation enthalpy (eV)
CSC(=O)[CH-]CF  C     15.259

CSC(=O)CCN:

ion formed      atom  deprotonation enthalpy (eV)
CSC(=O)[CH-]CN  C     15.534
CSC(=O)CC[NH-]  N     16.815

CSC(=O)CCO:

ion formed      atom  deprotonation enthalpy (eV)
CSC(=O)[CH-]CO  C     15.422
CSC(=O)CC[O-]   O     15.967

CSC(=O)CF:

ion formed     atom  deprotonation enthalpy (eV)
CSC(=O)[CH-]F  C     15.599